Calculated positions (bohr), relaxed molecules. Atoms in the order of the SMILES, hydrogens last

# C=CC(C=C)N/C=C/C(C)(C)C

C1: at (-5.007, -2.487, 0.165)
C2: at (-3.218, -3.682, -1.134)
C3: at (-1.476, -2.445, -3.026)
C4: at (-2.115, -3.398, -5.623)
C5: at (-0.565, -4.792, -7.031)
N6: at (-1.672, 0.293, -3.004)
C7: at (-0.341, 1.670, -1.189)
C8: at (0.674, 0.765, 0.943)
C9: at (2.004, 2.307, 2.936)
C10: at (0.582, 2.002, 5.440)
C11: at (4.689, 1.280, 3.262)
C12: at (2.141, 5.106, 2.270)
H13: at (-5.274, -0.472, -0.037)
H14: at (-6.215, -3.500, 1.462)
H15: at (-2.948, -5.701, -0.911)
H16: at (0.470, -3.026, -2.583)
H17: at (-3.987, -2.914, -6.304)
H18: at (1.302, -5.298, -6.365)
H19: at (-1.124, -5.468, -8.874)
H20: at (-1.510, 1.043, -4.744)
H21: at (-0.248, 3.666, -1.620)
H22: at (0.508, -1.234, 1.362)
H23: at (0.455, 0.014, 5.969)
H24: at (-1.333, 2.744, 5.286)
H25: at (1.556, 3.008, 6.956)
H26: at (5.671, 2.279, 4.778)
H27: at (4.653, -0.726, 3.736)
H28: at (5.771, 1.507, 1.522)
H29: at (3.169, 5.410, 0.509)
H30: at (3.125, 6.128, 3.762)
H31: at (0.259, 5.926, 2.077)

# C=CO[C@@H](C#N)/C=C/Oc1ccccc1

C1: at (2.308, 0.769, 8.783)
C2: at (3.061, 1.978, 6.709)
O3: at (2.228, 1.654, 4.294)
C4: at (0.399, -0.264, 3.902)
C5: at (-2.059, 0.496, 5.007)
N6: at (-4.005, 1.060, 5.820)
C7: at (0.134, -0.685, 1.128)
C8: at (0.741, -2.919, 0.134)
O9: at (0.603, -3.600, -2.330)
C10: at (-0.266, -1.765, -3.998)
C11: at (1.451, -0.128, -5.107)
C12: at (0.574, 1.654, -6.828)
C13: at (-1.984, 1.782, -7.415)
C14: at (-3.677, 0.119, -6.284)
C15: at (-2.823, -1.670, -4.560)
H16: at (3.194, 1.256, 10.551)
H17: at (0.832, -0.636, 8.818)
H18: at (4.501, 3.421, 6.750)
H19: at (1.004, -2.004, 4.840)
H20: at (-0.555, 0.869, -0.003)
H21: at (1.428, -4.473, 1.269)
H22: at (3.428, -0.261, -4.618)
H23: at (1.894, 2.938, -7.711)
H24: at (-2.655, 3.169, -8.755)
H25: at (-5.665, 0.212, -6.742)
H26: at (-4.099, -2.979, -3.655)

# NC(=O)c1ncccc1-c1ccc(Cl)cc1

N1: at (-1.838, 4.545, 4.581)
C2: at (-1.439, 3.309, 2.378)
O3: at (-2.856, 3.426, 0.573)
C4: at (0.956, 1.751, 2.355)
N5: at (2.635, 2.370, 4.144)
C6: at (4.875, 1.229, 4.156)
C7: at (5.551, -0.581, 2.379)
C8: at (3.788, -1.261, 0.570)
C9: at (1.411, -0.112, 0.526)
C10: at (-0.445, -0.973, -1.385)
C11: at (-2.785, -1.954, -0.674)
C12: at (-4.463, -2.862, -2.469)
C13: at (-3.790, -2.778, -5.007)
Cl14: at (-5.886, -3.890, -7.261)
C15: at (-1.471, -1.825, -5.762)
C16: at (0.199, -0.939, -3.937)
H17: at (-3.239, 5.821, 4.616)
H18: at (-0.407, 4.647, 5.824)
H19: at (6.171, 1.789, 5.636)
H20: at (7.394, -1.454, 2.442)
H21: at (4.209, -2.711, -0.806)
H22: at (-3.309, -1.997, 1.301)
H23: at (-6.276, -3.614, -1.923)
H24: at (-0.986, -1.771, -7.744)
H25: at (2.003, -0.169, -4.513)

# Cc1ccc([C@@H](CCl)N=O)cc1

C1: at (3.669, -0.718, 5.750)
C2: at (2.232, -0.349, 3.330)
C3: at (-0.396, -0.530, 3.271)
C4: at (-1.734, -0.141, 1.046)
C5: at (-0.461, 0.446, -1.187)
C6: at (-1.875, 0.864, -3.617)
C7: at (-3.312, -1.484, -4.403)
Cl8: at (-4.841, -1.026, -7.371)
N9: at (-3.792, 2.908, -3.137)
O10: at (-3.382, 4.817, -4.299)
C11: at (2.163, 0.646, -1.137)
C12: at (3.489, 0.241, 1.091)
H13: at (4.000, 1.090, 6.681)
H14: at (5.502, -1.582, 5.398)
H15: at (2.627, -1.915, 7.058)
H16: at (-1.411, -0.983, 4.988)
H17: at (-3.774, -0.273, 1.056)
H18: at (-0.611, 1.497, -5.118)
H19: at (-2.028, -3.071, -4.603)
H20: at (-4.770, -1.941, -3.032)
H21: at (3.172, 1.116, -2.853)
H22: at (5.528, 0.387, 1.092)

# C=CN1C[C@@H]1C(F)(F)F

C1: at (1.093, -2.244, -3.595)
C2: at (1.628, -1.822, -1.174)
N3: at (-0.176, -1.855, 0.784)
C4: at (-2.602, -0.631, 0.454)
C5: at (-0.721, 0.364, 2.290)
C6: at (0.558, 2.844, 1.787)
F7: at (-0.537, 4.670, 3.152)
F8: at (0.482, 3.544, -0.630)
F9: at (2.995, 2.763, 2.472)
H10: at (-0.827, -2.511, -4.238)
H11: at (2.595, -2.359, -4.968)
H12: at (3.549, -1.584, -0.519)
H13: at (-2.869, 0.451, -1.261)
H14: at (-4.225, -1.653, 1.152)
H15: at (-0.947, 0.027, 4.294)

# CC(=O)/C=C(/O)C(F)(F)F

C1: at (-1.634, -4.100, -2.259)
C2: at (-1.273, -1.978, -0.395)
O3: at (-2.480, -1.853, 1.549)
C4: at (0.646, -0.086, -1.135)
C5: at (1.347, 1.952, 0.195)
O6: at (3.133, 3.501, -0.751)
C7: at (0.295, 2.728, 2.766)
F8: at (-2.146, 3.259, 2.688)
F9: at (0.724, 1.021, 4.539)
F10: at (1.482, 4.871, 3.515)
H11: at (-2.202, -3.337, -4.089)
H12: at (-3.068, -5.392, -1.566)
H13: at (0.144, -5.104, -2.538)
H14: at (1.598, -0.347, -2.925)
H15: at (3.431, 4.868, 0.408)

# Cc1cccnc1S(C)(=O)=O

C1: at (0.730, 4.343, 0.570)
C2: at (-0.053, 2.084, -0.953)
C3: at (-0.845, 2.306, -3.447)
C4: at (-1.561, 0.180, -4.810)
C5: at (-1.469, -2.158, -3.633)
N6: at (-0.717, -2.443, -1.239)
C7: at (-0.046, -0.381, 0.013)
S8: at (0.949, -0.887, 3.203)
C9: at (0.672, -4.175, 3.630)
O10: at (-0.835, 0.346, 4.833)
O11: at (3.572, -0.217, 3.364)
H12: at (0.576, 6.046, -0.570)
H13: at (-0.458, 4.543, 2.238)
H14: at (2.670, 4.145, 1.224)
H15: at (-0.898, 4.157, -4.318)
H16: at (-2.179, 0.332, -6.749)
H17: at (-2.010, -3.864, -4.619)
H18: at (-1.279, -4.742, 3.370)
H19: at (1.908, -5.147, 2.317)
H20: at (1.277, -4.468, 5.574)

# CS(=O)(=O)/C=N\COC(F)(F)F

C1: at (0.160, -0.536, 4.506)
S2: at (2.051, -2.421, 2.507)
O3: at (4.057, -0.881, 1.533)
O4: at (2.561, -4.763, 3.757)
C5: at (-0.061, -3.151, -0.074)
N6: at (-0.406, -1.873, -2.054)
C7: at (0.879, 0.481, -2.551)
O8: at (-0.443, 1.789, -4.496)
C9: at (-2.271, 3.338, -3.678)
F10: at (-3.935, 2.175, -2.169)
F11: at (-3.481, 4.247, -5.652)
F12: at (-1.353, 5.282, -2.342)
H13: at (-1.450, -1.641, 5.140)
H14: at (1.359, -0.034, 6.099)
H15: at (-0.433, 1.150, 3.492)
H16: at (-1.048, -4.932, 0.195)
H17: at (2.742, 0.080, -3.310)
H18: at (1.076, 1.697, -0.905)